Geometry of O=C(Cc1ccccc1O)c1ccc2ncccc2c1, C17H13NO2 (calculated, isolated molecules, Å, at the energy minimum)

Rotational constants (GHz): 0.724, 0.186, 0.158

33
C17H13NO2
O 0.260 2.541 1.500
C 0.140 1.824 0.516
C -1.129 1.919 -0.308
C -2.243 1.124 0.332
C -2.750 -0.020 -0.283
C -3.812 -0.727 0.262
C -4.386 -0.281 1.449
C -3.892 0.849 2.082
C -2.818 1.550 1.538
O -2.402 2.659 2.198
C 1.208 0.855 0.166
C 2.424 0.909 0.900
C 3.440 0.036 0.631
C 3.290 -0.952 -0.375
N 4.329 -1.803 -0.601
C 4.169 -2.719 -1.530
C 2.996 -2.876 -2.303
C 1.948 -2.024 -2.087
C 2.075 -1.021 -1.100
C 1.044 -0.096 -0.815
H -0.975 1.582 -1.329
H -1.397 2.976 -0.336
H -2.315 -0.346 -1.220
H -4.194 -1.606 -0.236
H -5.217 -0.817 1.885
H -4.319 1.208 3.008
H -1.473 2.850 1.984
H 2.519 1.659 1.671
H 4.374 0.066 1.171
H 5.008 -3.385 -1.693
H 2.945 -3.658 -3.046
H 1.030 -2.105 -2.654
H 0.122 -0.169 -1.374